Conformers (calculated, gas phase, atoms numbered as in the SMILES, hydrogens last, machine-learned potential, ±0.4 kJ/mol)

CC(=O)O[C@@H]1C(=O)NC(=O)[C@H]1C(C)C

| conformer | shape | relative energy (kJ/mol) |
| --- | --- | --- |
| 1 | C1-C2-O4-C5 -177°; C2-O4-C5-C6 52°; C9-C11-C12-C13 58° | 0.0 |
| 2 | C1-C2-O4-C5 177°; C2-O4-C5-C6 -112°; C9-C11-C12-C13 59° | 1.0 |
| 3 | C1-C2-O4-C5 -177°; C2-O4-C5-C6 52°; C9-C11-C12-C13 -76° | 3.0 |
| 4 | C1-C2-O4-C5 -176°; C2-O4-C5-C6 53°; C9-C11-C12-C13 175° | 3.7 |
| 5 | C1-C2-O4-C5 179°; C2-O4-C5-C6 -167°; C9-C11-C12-C13 52° | 4.4 |

C=C(C)[C@@H](CC(C)(C)C)OC(C)=O

| conformer | shape | relative energy (kJ/mol) |
| --- | --- | --- |
| 1 | C1-C2-C4-C5 125°; C2-C4-C5-C6 -158°; C4-C5-C6-C7 -53°; C2-C4-O10-C11 95°; C4-O10-C11-C12 -179° | 0.0 |
| 2 | C1-C2-C4-C5 126°; C2-C4-C5-C6 -70°; C4-C5-C6-C7 -166°; C2-C4-O10-C11 149°; C4-O10-C11-C12 -180° | 2.0 |
| 3 | C1-C2-C4-C5 -2°; C2-C4-C5-C6 -169°; C4-C5-C6-C7 -68°; C2-C4-O10-C11 111°; C4-O10-C11-C12 -179° | 5.0 |
| 4 | C1-C2-C4-C5 -13°; C2-C4-C5-C6 -90°; C4-C5-C6-C7 176°; C2-C4-O10-C11 150°; C4-O10-C11-C12 178° | 9.6 |